Reaction energies, calculated (gas phase, 298.15 K, from a machine-learned potential, ±0.03 eV)

reaction	ΔH (eV)	Gibbs energy of reaction (eV)	log10 K
CSC1CCCSCC1 + hydrogen peroxide, OO -> CSC1CCCS(=O)CC1 + water, O	-2.297	-2.241	37.9
CSC1CCCSCC1 + hydrogen peroxide, OO -> CS(=O)C1CCCSCC1 + water, O	-2.336	-2.260	38.2
CSC1CCCSCC1 + chlorine, ClCl -> CSC1(Cl)CCCSCC1 + hydrogen chloride, Cl	-1.365	-1.313	22.2
CSC1CCCSCC1 + chlorine, ClCl -> CSC1CCSCCC1Cl + hydrogen chloride, Cl	-1.349	-1.317	22.3